# Enthalpies of isomers, computed (isolated molecules, 298.15 K)

## C20H26N2O (±0.3 kcal/mol)

isomer: ΔH relative to the lowest isomer listed (kcal/mol)
c1ccc2c3c(ccc2c1)OCN[C@@H]3CC[C@H]1CCCNCC1: 0.0
c1ccc2c3c(ccc2c1)OCN[C@@H]3CC[C@@H]1CCCNCC1: 0.1

## C7H13N3O2 (±0.2 kcal/mol)

C=C[C@@H](N/C=C\[N+](=O)[O-])N(C)C: 0.0
C=C[C@@H](N/C=C/[N+](=O)[O-])N(C)C: 4.8

## C9H7NO4 (±0.6 kcal/mol)

O=C(O)N(c1ccco1)c1ccco1: 0.0
CC(=O)Oc1cc(-c2ccco2)on1: 22.6
COC(=O)c1cc(-c2ccco2)no1: 24.8
O=C(O)/C=C/c1ccc([N+](=O)[O-])cc1: 34.2
O=C(c1ccc([N+](=O)[O-])cc1)[C@@H]1CO1: 73.4

## C10H12ClFN4O2 (±0.3 kcal/mol)

CC(=O)N[C@@]1(Cl)Cc2c(/C=N/O)n[nH]c2C[C@@H]1F: 0.0
CC(=O)N[C@@]1(Cl)Cc2c(/C=N/O)n[nH]c2C[C@H]1F: 0.4
CC(=O)N[C@@]1(Cl)Cc2c(/C=N\O)n[nH]c2C[C@@H]1F: 3.0
CC(=O)N[C@@]1(Cl)Cc2c(/C=N\O)n[nH]c2C[C@H]1F: 3.0

## C13H21NOS (±0.7 kcal/mol)

CCOc1sccc1C[C@@H]1CCCN[C@@H]1C: 0.0
CC(C)[C@@]1(Sc2cnco2)C[C@@H]1C(C)(C)C: 12.0
C(=N\[C@@H]1CC[C@@H]2CC[C@@H]2O1)/[C@H]1CCCCS1: 15.9
CO[C@@H]1CCC[C@@H](C#C[C@H]2CCCCS2)N1: 28.8

## C5H6BrCl (±0.17 kcal/mol)

Cl/C=C(\Br)C1CC1: 0.0
Cl/C=C(/Br)C1CC1: 0.8

## C11H14F3N5O4S (±0.3 kcal/mol)

NC(=O)CN(c1cnc[nH]1)[C@@H]1SC[C@H]([N+](=O)[O-])C[C@H]1OC(F)(F)F: 0.0
NC(=O)CN(c1cnc[nH]1)[C@@H]1SC[C@@H]([N+](=O)[O-])C[C@@H]1OC(F)(F)F: 2.0
NC(=O)CN(c1cnc[nH]1)[C@@H]1SC[C@@H]([N+](=O)[O-])C[C@H]1OC(F)(F)F: 4.0
NC(=O)CN(c1cnc[nH]1)[C@@H]1SC[C@H]([N+](=O)[O-])C[C@@H]1OC(F)(F)F: 5.6

## C11H16F4N2O3 (±0.3 kcal/mol)

C=C[C@@H]1CC[C@](OC(F)(F)F)(C(=O)OCNN)[C@@H](F)C1: 0.0
C=C[C@@H]1CC[C@@](OC(F)(F)F)(C(=O)OCNN)[C@H](F)C1: 0.0
C=C[C@@H]1CC[C@@](OC(F)(F)F)(C(=O)OCNN)[C@@H](F)C1: 4.2